Conformers, computed (isolated molecules, atoms numbered as in the SMILES, hydrogens last, ±0.4 kJ/mol)

CC(=O)NCC(=O)/C=C/[SiH3]

conformer,shape,energy above the lowest (kJ/mol)
1,C1-C2-N4-C5 -180°; C2-N4-C5-C6 179°; N4-C5-C6-O7 0°; C5-C6-C8-C9 -2°,0.00
2,C1-C2-N4-C5 177°; C2-N4-C5-C6 -172°; N4-C5-C6-O7 -1°; C5-C6-C8-C9 1°,0.14
3,C1-C2-N4-C5 180°; C2-N4-C5-C6 180°; N4-C5-C6-O7 0°; C5-C6-C8-C9 -180°,0.28
4,C1-C2-N4-C5 -177°; C2-N4-C5-C6 174°; N4-C5-C6-O7 0°; C5-C6-C8-C9 -179°,0.36
5,C1-C2-N4-C5 177°; C2-N4-C5-C6 101°; N4-C5-C6-O7 123°; C5-C6-C8-C9 175°,9.68

CC(=O)NCC(=O)/C=C\[SiH3]

conformer,shape,energy above the lowest (kJ/mol)
1,C1-C2-N4-C5 -180°; C2-N4-C5-C6 -179°; N4-C5-C6-O7 0°; C5-C6-C8-C9 -180°,0.00
2,C1-C2-N4-C5 -175°; C2-N4-C5-C6 170°; N4-C5-C6-O7 1°; C5-C6-C8-C9 178°,0.24
3,C1-C2-N4-C5 166°; C2-N4-C5-C6 -87°; N4-C5-C6-O7 -6°; C5-C6-C8-C9 180°,6.55
4,C1-C2-N4-C5 -179°; C2-N4-C5-C6 -99°; N4-C5-C6-O7 -125°; C5-C6-C8-C9 -177°,8.81

CC(=O)NCC(=O)/C=C\c1ccc(C)cc1

conformer,shape,energy above the lowest (kJ/mol)
1,C1-C2-N4-C5 179°; C2-N4-C5-C6 180°; N4-C5-C6-O7 1°; C5-C6-C8-C9 175°; C8-C9-C10-C11 -175°,0.00
2,C1-C2-N4-C5 178°; C2-N4-C5-C6 -177°; N4-C5-C6-O7 0°; C5-C6-C8-C9 172°; C8-C9-C10-C11 -172°,0.05
3,C1-C2-N4-C5 171°; C2-N4-C5-C6 -137°; N4-C5-C6-O7 -21°; C5-C6-C8-C9 -54°; C8-C9-C10-C11 143°,0.97
4,C1-C2-N4-C5 180°; C2-N4-C5-C6 177°; N4-C5-C6-O7 2°; C5-C6-C8-C9 -4°; C8-C9-C10-C11 -83°,2.62
5,C1-C2-N4-C5 175°; C2-N4-C5-C6 -66°; N4-C5-C6-O7 169°; C5-C6-C8-C9 -52°; C8-C9-C10-C11 -38°,4.77

CC(=O)NCC(=O)/C=C/c1ccc(Cl)cc1

conformer,shape,energy above the lowest (kJ/mol)
1,C1-C2-N4-C5 179°; C2-N4-C5-C6 179°; N4-C5-C6-O7 0°; C5-C6-C8-C9 178°; C8-C9-C10-C11 -2°,0.00
2,C1-C2-N4-C5 179°; C2-N4-C5-C6 -179°; N4-C5-C6-O7 0°; C5-C6-C8-C9 0°; C8-C9-C10-C11 -177°,0.18
3,C1-C2-N4-C5 179°; C2-N4-C5-C6 -113°; N4-C5-C6-O7 -101°; C5-C6-C8-C9 4°; C8-C9-C10-C11 173°,3.64